**Isomers, calculated (isolated molecules, 298.15 K)**

**C7H10ClNO2 (±0.2 kcal/mol)**

isomer,ΔH relative to the lowest isomer listed (kcal/mol)
CC(=O)C[C@@H]1NC(=O)[C@H]1CCl,0.0
CC(=O)C[C@@H]1NC(=O)[C@@H]1CCl,0.9

**C10H13N3O (±0.6 kcal/mol)**

isomer,ΔH relative to the lowest isomer listed (kcal/mol)
C1CCc2nnc3c(c2CC1)OCN3,0.0
CC(=O)[C@@H]1Cc2c1ncnc2N(C)C,0.5

**C9H14O4S2 (±0.7 kcal/mol)**

isomer,ΔH relative to the lowest isomer listed (kcal/mol)
COC(Cc1cccs1)(OC)S(C)(=O)=O,0.0
CS(=O)(=O)[C@@H]1C[C@@H]2SC[C@H]3OC[C@@]23CO1,3.0